**Calculated geometry and vibrations (gas phase, Å, at the energy minimum)**

**O=S(=O)(O)OC/C=C/CCl, C4H7ClO4S**

Frequencies (harmonic, cm-1): 50, 62, 85, 130, 150, 223, 290, 337, 360, 382, 425, 473, 519, 538, 570, 605, 709, 784, 867, 889, 905, 977, 1003, 1016, 1102, 1123, 1179, 1202, 1229, 1276, 1285, 1331, 1353, 1404, 1474, 1498, 1505, 1722, 3094, 3104, 3152, 3164, 3167, 3179, 3682
Zero-point energy: 320 kJ/mol
Entropy at 298.15 K (vibrations below 60 cm^-1 counted as 60): 429.7 J/(mol K)
Rotational constants (GHz): 1.749, 0.631, 0.521

17
O=S(=O)(O)OC/C=C/CCl C4H7ClO4S
H -0.5937 -2.0239 -0.2902
H 2.1847 0.4113 2.5584
S -2.0680 0.2080 -1.0206
C 0.9192 -0.3030 0.9608
H 1.5987 0.0422 -0.9976
C 1.7668 0.7303 1.6096
C -0.0529 -1.4239 -1.0177
H -0.8449 1.5379 0.0746
O -3.0820 0.4875 -1.9531
O -2.3192 -0.4003 0.2390
H 2.5519 1.0913 0.9535
H 0.4159 -2.0659 -1.7571
H 0.2075 -0.8242 1.5905
Cl 0.7135 2.1476 1.9814
C 0.9249 -0.5139 -0.3553
O -1.3117 1.5616 -0.7762
O -1.0108 -0.6625 -1.7998

**F[P@@H]Cc1ccccc1, C7H8FP**

Frequencies (harmonic, cm-1): 45, 78, 85, 227, 255, 342, 410, 489, 566, 628, 710, 711, 747, 792, 807, 819, 858, 929, 966, 986, 988, 1006, 1019, 1050, 1091, 1136, 1174, 1199, 1203, 1245, 1332, 1362, 1475, 1488, 1532, 1632, 1652, 2376, 3061, 3122, 3172, 3175, 3189, 3199, 3210
Zero-point energy: 344 kJ/mol
Entropy at 298.15 K (vibrations below 60 cm^-1 counted as 60): 387.3 J/(mol K)
Rotational constants (GHz): 3.930, 0.695, 0.645

17
F[P@@H]Cc1ccccc1 C7H8FP
H -1.7766 -1.3901 -2.2922
H -0.1945 0.4018 2.0301
C -0.0825 -0.7381 -1.1531
H 2.4656 -0.5766 -0.3269
H 0.6227 -0.9280 -1.9521
H -2.5941 -0.0618 1.6949
C -1.8936 -0.2518 0.8941
H -3.3944 -0.9597 -0.4691
P 2.0671 1.8068 -0.3719
F 3.4962 2.1589 0.2725
C 0.3801 -0.2396 0.0651
C -2.3436 -0.7560 -0.3215
C -0.5420 0.0091 1.0829
C 1.8335 0.0926 0.2554
C -1.4347 -0.9981 -1.3449
H 1.2647 2.3989 0.6341
H 2.1262 0.0316 1.3026

**O=[N+]([O-])[C@@H]1CCC[C@H](O)O1, C5H9NO4**

Frequencies (harmonic, cm-1): 32, 105, 166, 246, 282, 350, 407, 417, 434, 486, 534, 560, 595, 702, 792, 835, 854, 895, 904, 915, 1005, 1044, 1071, 1088, 1130, 1193, 1201, 1244, 1281, 1306, 1342, 1373, 1380, 1397, 1399, 1403, 1420, 1465, 1478, 1488, 1508, 1614, 3052, 3055, 3066, 3078, 3101, 3112, 3120, 3144, 3805
Zero-point energy: 406 kJ/mol
Entropy at 298.15 K (vibrations below 60 cm^-1 counted as 60): 383.5 J/(mol K)
Rotational constants (GHz): 2.066, 1.338, 1.070

19
O=[N+]([O-])[C@@H]1CCC[C@H](O)O1 C5H9NO4
O 2.4403 -1.2571 -0.4914
H 0.6780 -0.1597 1.6472
C 1.0154 1.0558 -0.0998
C -1.4731 -0.3685 -0.0605
H -1.7233 0.4271 1.8905
O -1.1306 -1.6015 0.4949
H 0.9444 0.3806 -2.1557
H 0.5437 1.5689 1.9346
H -1.1282 -2.2558 -0.2108
C 0.5992 0.0692 -1.1712
O -0.7612 -0.1353 -1.2795
H 0.7178 2.0388 -0.4709
H 2.0967 1.0465 -0.0036
H -1.5685 1.6440 0.6197
O 0.7972 -2.2794 -1.4600
C -1.1847 0.6887 0.9814
N 1.3333 -1.2875 -1.0006
H -2.5127 -0.3518 -0.3873
C 0.3164 0.7769 1.2230

**CC(=O)c1ncc(CN)cn1, C7H9N3O**

Frequencies (harmonic, cm-1): 24, 40, 80, 152, 161, 206, 264, 312, 332, 400, 411, 474, 501, 588, 612, 652, 694, 804, 837, 852, 954, 977, 1001, 1002, 1046, 1053, 1078, 1145, 1180, 1220, 1257, 1282, 1315, 1333, 1400, 1413, 1441, 1462, 1470, 1476, 1517, 1599, 1632, 1663, 1776, 2998, 3058, 3066, 3130, 3155, 3171, 3188, 3506, 3596
Zero-point energy: 418 kJ/mol
Entropy at 298.15 K (vibrations below 60 cm^-1 counted as 60): 426.1 J/(mol K)
Rotational constants (GHz): 3.248, 0.591, 0.515

20
CC(=O)c1ncc(CN)cn1 C7H9N3O
O 2.1272 3.1030 -0.4812
C -0.3961 -2.5514 1.1114
C 1.2567 -0.6517 0.8157
C -0.0860 3.4839 -1.2841
H -1.9468 -0.6698 -0.1686
H 0.3140 4.4527 -1.5644
C -0.0207 -1.1726 0.6485
H 2.0342 -1.2426 1.2877
H -0.9247 3.5983 -0.5992
H -0.4702 2.9598 -2.1574
H -1.4395 -4.1556 0.3887
H 0.5062 -3.0584 1.4701
H -0.4787 -3.4542 -0.7204
N -0.6154 0.8929 -0.3895
C -0.9348 -0.3346 0.0182
N 1.6037 0.5699 0.4148
N -1.1048 -3.2637 0.0511
H -1.0740 -2.4705 1.9627
C 1.0064 2.6804 -0.6356
C 0.6434 1.2839 -0.1685

**C=C[C@@]1(C(F)(F)F)NCC[C@H](OC)[C@@H]1CO, C10H16F3NO2**

Frequencies (harmonic, cm-1): 63, 82, 90, 110, 134, 137, 154, 192, 230, 233, 256, 260, 302, 314, 329, 352, 363, 386, 400, 422, 471, 539, 549, 572, 586, 604, 622, 647, 742, 780, 813, 828, 899, 922, 969, 975, 997, 1016, 1017, 1027, 1054, 1070, 1098, 1113, 1138, 1159, 1167, 1187, 1191, 1217, 1220, 1230, 1242, 1277, 1278, 1314, 1326, 1337, 1353, 1368, 1381, 1396, 1417, 1422, 1436, 1478, 1489, 1494, 1502, 1503, 1513, 1520, 1530, 1688, 2987, 3008, 3015, 3050, 3056, 3058, 3085, 3099, 3113, 3136, 3145, 3152, 3165, 3251, 3540, 3747
Zero-point energy: 694 kJ/mol
Entropy at 298.15 K (vibrations below 60 cm^-1 counted as 60): 515.6 J/(mol K)
Rotational constants (GHz): 0.764, 0.440, 0.375

32
C=C[C@@]1(C(F)(F)F)NCC[C@H](OC)[C@@H]1CO C10H16F3NO2
H 1.5403 -1.8031 -0.7281
H 0.7257 0.5335 -1.4630
H -1.8342 0.6464 -3.8171
H -2.0159 0.5302 1.2452
F -0.7376 -1.4328 2.7785
H -0.9550 2.2618 0.3934
C 1.0669 1.7002 0.9431
C -0.2229 0.7688 -0.9633
H 3.2278 -0.2507 1.3011
H 3.8284 -1.2647 -0.1336
C 1.7494 -1.1611 0.1197
H 1.1492 2.5198 1.6546
H -1.5279 -0.7668 -2.7926
C -2.0170 -0.2946 0.5248
C -0.6345 -0.4546 -0.1190
H -0.1616 0.1420 -3.4913
H 0.2802 2.8290 -0.7232
O -3.0410 -0.1185 -0.4345
H -0.6850 -1.3315 -0.7686
N 0.8447 0.4767 1.7111
F -0.2967 -2.8852 1.2411
C 3.0054 -0.8722 0.4454
C 0.5306 -0.6894 0.8932
H -2.2788 -1.1963 1.0693
F 1.2437 -2.2154 2.5847
H -2.7437 0.5740 -1.0354
H 0.0966 0.6259 2.3753
C -0.0158 1.9905 -0.0924
H 2.0288 1.6163 0.4367
C 0.1884 -1.8159 1.8832
O -1.1716 1.1133 -1.9671
C -1.1671 0.2246 -3.0713

**C=C[C@@]1(C(F)(F)F)NCC[C@H](OC)[C@H]1CO, C10H16F3NO2**

Frequencies (harmonic, cm-1): 40, 56, 77, 92, 112, 135, 175, 180, 220, 225, 228, 279, 283, 301, 327, 341, 351, 376, 411, 441, 500, 520, 550, 552, 575, 579, 615, 647, 745, 780, 793, 851, 890, 933, 968, 976, 1002, 1010, 1026, 1032, 1078, 1093, 1111, 1128, 1138, 1153, 1164, 1185, 1195, 1211, 1219, 1231, 1237, 1272, 1281, 1310, 1322, 1336, 1344, 1360, 1391, 1397, 1407, 1411, 1440, 1463, 1485, 1492, 1501, 1503, 1519, 1525, 1529, 1689, 2962, 2990, 3011, 3035, 3052, 3053, 3077, 3092, 3107, 3143, 3156, 3162, 3180, 3253, 3518, 3786
Zero-point energy: 693 kJ/mol
Entropy at 298.15 K (vibrations below 60 cm^-1 counted as 60): 524.9 J/(mol K)
Rotational constants (GHz): 0.769, 0.426, 0.351

32
C=C[C@@]1(C(F)(F)F)NCC[C@H](OC)[C@H]1CO C10H16F3NO2
H -2.6508 2.9572 -0.2164
H -3.0652 1.4096 0.7223
C -0.6267 -1.7892 -0.5680
H -0.0918 0.0509 -1.5329
H -2.5487 -1.9546 0.4145
H -1.1813 -1.0826 2.0409
C -2.3201 2.0659 0.2964
H 1.0263 -0.6182 -3.4049
F 0.7125 2.0813 2.6060
C 1.3750 -1.4932 -2.8499
F 0.4731 0.0400 3.2557
H 1.2566 -0.7051 1.0833
C 0.3709 -0.6857 -0.8589
C 0.8029 0.0359 0.4191
C -0.4648 0.5893 1.1393
H -2.3521 -0.5112 -0.5623
H 1.6490 1.5610 -0.8618
H 0.6659 -2.3103 -2.9921
C -1.8372 -1.1825 0.1266
C -0.1174 1.0354 2.5734
O 3.1716 0.4564 0.0037
N -1.4941 -0.4336 1.3287
C -1.0230 1.7952 0.4125
H -0.9369 -2.2880 -1.4875
C 1.8979 1.0629 0.0829
F -1.2041 1.3826 3.2571
H 3.0777 -0.2592 -0.6335
O 1.5508 -1.1821 -1.4826
H -0.2910 2.4777 -0.0004
H -0.1484 -2.5332 0.0739
H 1.9796 1.8265 0.8479
H 2.3439 -1.7991 -3.2332